Bonds broken and formed (calculated, gas phase, 298.15 K, bond dissociation enthalpies in kJ/mol, ±2 kJ/mol):

CC(=O)c1ccc(Br)s1 + Br (hydrogen bromide) -> CBr (bromomethane) + O=Cc1ccc(Br)s1
Broken: C-C in CC(=O)c1ccc(Br)s1 356.9, Br-H in Br (hydrogen bromide) 364.7
Formed: C-Br in CBr (bromomethane) 293.5, C-H in O=Cc1ccc(Br)s1 377.9
ΔH = 721.6 - 671.4 = 50.2 kJ/mol

C#CCNC(=O)OCC#C + OO (hydrogen peroxide) -> C#CCNC(=O)OCO + C#CO (hydroxyacetylene)
Broken: C-C in C#CCNC(=O)OCC#C 505.9, O-O in OO (hydrogen peroxide) 209.5
Formed: C-O in C#CCNC(=O)OCO 424.4, C-O in C#CO (hydroxyacetylene) 512.3
ΔH = 715.4 - 936.7 = -221.3 kJ/mol